## Geometry, computed (gas phase, Å, at the energy minimum)

25
C10H12N2O
H 0.784 -1.366 1.804
H -1.429 2.151 1.390
N -0.225 0.440 1.414
H -2.810 -0.214 -2.344
C 0.551 -0.484 -2.088
H 0.248 -0.476 3.232
C -1.267 1.268 2.003
C -0.403 0.136 0.028
H -0.817 -0.785 -3.715
C 0.738 -0.142 -0.745
C 2.130 -0.034 -0.161
H 2.859 -0.029 -0.968
H -2.537 0.355 0.029
C -0.718 -0.522 -2.673
N 2.586 -1.055 -3.593
H -0.935 1.584 2.990
C 1.684 -0.794 -2.915
O 2.323 1.155 0.572
H -2.219 0.737 2.124
C -0.021 -0.766 2.218
H 1.555 1.220 1.159
C -1.665 0.121 -0.562
H -0.930 -1.380 2.254
C -1.823 -0.203 -1.906
H 2.343 -0.917 0.453
SMILES: CN(C)c1cccc(C#N)c1CO

20
C7H10O3
H 0.465 0.258 1.674
H 1.042 -3.006 -1.133
O -2.344 3.783 -0.077
H 2.878 -1.444 0.822
H 2.149 -3.081 1.131
H -0.140 -2.122 0.865
C -0.806 1.980 -0.202
H -0.272 2.487 0.599
H -2.838 0.924 -0.824
C 0.518 -0.051 0.624
O -1.613 -0.259 -0.427
H -0.265 2.217 -1.123
C 2.059 -2.124 0.642
C -0.727 0.479 -0.038
C 0.687 -1.535 0.493
H 1.779 -1.369 -1.428
C -2.183 2.621 -0.328
O -3.170 1.843 -0.769
H 1.381 0.478 0.208
C 1.398 -2.080 -0.710
SMILES: O=C(O)CC(=O)CC1CC1